Conformers (calculated, isolated molecules, atoms numbered as in the SMILES, hydrogens last, ±0.4 kJ/mol)

**CC#C/C=C/C(=O)CN(C)C**

| conformer | shape | relative energy (kJ/mol) |
| --- | --- | --- |
| 1 | C4-C5-C6-O7 -2°; C5-C6-C8-N9 -41°; C6-C8-N9-C10 170° | 0.0 |
| 2 | C4-C5-C6-O7 -2°; C5-C6-C8-N9 -42°; C6-C8-N9-C10 170° | 0.0 |
| 3 | C4-C5-C6-O7 -180°; C5-C6-C8-N9 58°; C6-C8-N9-C10 62° | 2.4 |
| 4 | C4-C5-C6-O7 0°; C5-C6-C8-N9 -180°; C6-C8-N9-C10 -65° | 5.6 |
| 5 | C4-C5-C6-O7 -180°; C5-C6-C8-N9 180°; C6-C8-N9-C10 -65° | 7.9 |

**N#CCO[SiH2]c1cccs1**

| conformer | shape | relative energy (kJ/mol) |
| --- | --- | --- |
| 1 | C2-C3-O4-Si5 -58°; C3-O4-Si5-C6 -40°; O4-Si5-C6-C7 100° | 0.0 |
| 2 | C2-C3-O4-Si5 -99°; C3-O4-Si5-C6 48°; O4-Si5-C6-C7 53° | 4.0 |
| 3 | C2-C3-O4-Si5 -179°; C3-O4-Si5-C6 -52°; O4-Si5-C6-C7 116° | 4.7 |
| 4 | C2-C3-O4-Si5 174°; C3-O4-Si5-C6 57°; O4-Si5-C6-C7 77° | 5.7 |
| 5 | C2-C3-O4-Si5 -68°; C3-O4-Si5-C6 -165°; O4-Si5-C6-C7 -112° | 7.0 |

**CS(=O)(=O)[C@H]1C=C[C@H]([C@@H]2CO2)C=C1**

| conformer | shape | relative energy (kJ/mol) |
| --- | --- | --- |
| 1 | C1-S2-C5-C6 -63°; C7-C8-C9-C10 143° | 0.0 |
| 2 | C1-S2-C5-C6 -64°; C7-C8-C9-C10 -98° | 1.4 |
| 3 | C1-S2-C5-C6 -64°; C7-C8-C9-C10 17° | 8.0 |
| 4 | C1-S2-C5-C6 57°; C7-C8-C9-C10 140° | 10.0 |
| 5 | C1-S2-C5-C6 179°; C7-C8-C9-C10 -95° | 11.1 |

**C[Si](C)(C)[C@@H]1C[C@@H]1CO**

| conformer | shape | relative energy (kJ/mol) |
| --- | --- | --- |
| 1 | C1-Si2-C5-C6 7°; C6-C7-C8-O9 84°; C7-C8-O9-H25 -50° | 0.0 |
| 2 | C1-Si2-C5-C6 37°; C6-C7-C8-O9 -137°; C7-C8-O9-H25 -57° | 0.1 |
| 3 | C1-Si2-C5-C6 -123°; C6-C7-C8-O9 -29°; C7-C8-O9-H25 72° | 4.0 |
| 4 | C1-Si2-C5-C6 8°; C6-C7-C8-O9 78°; C7-C8-O9-H25 55° | 4.4 |
| 5 | C1-Si2-C5-C6 22°; C6-C7-C8-O9 13°; C7-C8-O9-H25 55° | 11.5 |